Enthalpies of isomers, computed (isolated molecules, 298.15 K):

**C9H15NO4S (±1 kJ/mol)**

isomer                                  relative enthalpy (kJ/mol)
CS[C@@H]1OCC[C@@]2(NC(C)=O)OCO[C@@H]12  0.0
CS[C@@H]1OCC[C@]2(NC(C)=O)OCO[C@@H]12   29.1
CS[C@@H]1OCC[C@@]2(NC(C)=O)OCO[C@H]12   30.4
CS[C@@H]1OCC[C@]2(NC(C)=O)OCO[C@H]12    3.8

**C11H11NO2 (±3 kJ/mol)**

isomer                          relative enthalpy (kJ/mol)
O[C@@H](Cc1ccco1)c1ccncc1       47.8
C#Cc1cccc(NCC(=O)OC)c1          121.9
CC(=O)/C=C\[C@@H](C=O)c1ccncc1  70.7
C=Cc1cccc(C(=O)NCC=O)c1         0.0

**C10H17N (±2 kJ/mol)**

isomer                     relative enthalpy (kJ/mol)
C=CN1CCC(C2CC2)CC1         0.0
C#CN1CCC(C(C)C)CC1         44.4
C#C[C@@H]1CCN(C(C)(C)C)C1  48.7
C#CC1CCN(C(C)C)CC1         36.9
C=CC1CCN(C2CC2)CC1         14.9
C1CC1[C@@H]1CCN(C2CC2)C1   62.6

**C13H20ClN5O2S (±1.3 kJ/mol)**

isomer                                         relative enthalpy (kJ/mol)
COC(=O)[C@@]1(Cl)CN(CN(C)C)CS[C@H]1Nc1cnccn1   0.0
COC(=O)[C@@]1(Cl)CN(CN(C)C)CS[C@@H]1Nc1cnccn1  6.9

**C13H15N (±1 kJ/mol)**

isomer                    relative enthalpy (kJ/mol)
CC(C)C/C=C\c1cccc(C#N)c1  8.4
CC(C)C/C=C/c1cccc(C#N)c1  0.0

**C8H11N3O2 (±1 kJ/mol)**

isomer                                   relative enthalpy (kJ/mol)
CC(=O)[C@@H]1C[C@H](C#N)N[C@@H]1/C=N\O   11.1
CC(=O)[C@@H]1C[C@@H](C#N)N[C@@H]1/C=N\O  2.1
CC(=O)[C@@H]1C[C@@H](C#N)N[C@H]1/C=N\O   0.6
CC(=O)[C@@H]1C[C@@H](C#N)N[C@H]1/C=N/O   0.0